Bond lengths and angles, calculated (isolated molecules, atoms numbered as in the SMILES, hydrogens last)

**C[C@H](CS(N)(=O)=O)OB(O)N1CCCN(C(F)F)C1**

bond: length (Å)
- C1-C2: 1.512
- C2-C3: 1.543
- C3-S4: 1.764
- S4-N5: 1.637
- S4=O6: 1.427
- S4=O7: 1.436
- C2-O8: 1.413
- O8-B9: 1.386
- B9-O10: 1.366
- B9-N11: 1.414
- N11-C12: 1.450
- C12-C13: 1.525
- C13-C14: 1.521
- C14-N15: 1.461
- N15-C16: 1.397
- C16-F17: 1.383
- C16-F18: 1.351
- N15-C19: 1.470
- C19-N11: 1.435

angle: value (degrees)
- C1-C2-C3: 111.3
- C1-C2-O8: 108.6
- C3-C2-O8: 109.8
- C2-C3-S4: 109.9
- C3-S4-N5: 103.7
- C3-S4-O6: 108.7
- C3-S4-O7: 106.4
- N5-S4-O6: 108.0
- N5-S4-O7: 107.9
- O6-S4-O7: 120.8
- C2-O8-B9: 120.6
- O8-B9-O10: 124.8
- O8-B9-N11: 116.9
- O10-B9-N11: 118.3

**C[C@H](CS(N)(=O)=O)c1cc(/C=C\c2cnnnc2C#N)cnn1**

bond: length (Å)
- C1-C2: 1.524
- C2-C3: 1.548
- C3-S4: 1.772
- S4-N5: 1.630
- S4=O6: 1.428
- S4=O7: 1.436
- C2-C8: 1.514
- C8:C9: 1.399
- C9:C10: 1.379
- C10-C11: 1.472
- C11=C12: 1.343
- C12-C13: 1.466
- C13:C14: 1.394
- C14:N15: 1.326
- N15:N16: 1.330
- N16:N17: 1.309
- N17:C18: 1.342
- C18-C19: 1.439
- C19#N20: 1.157
- C10:C21: 1.401
- C21:N22: 1.326
- N22:N23: 1.336
- N23:C8: 1.332
- C18:C13: 1.389

angle: value (degrees)
- C1-C2-C3: 110.0
- C1-C2-C8: 112.7
- C3-C2-C8: 110.1
- C2-C3-S4: 111.7
- C3-S4-N5: 102.9
- C3-S4-O6: 108.0
- C3-S4-O7: 107.4
- N5-S4-O6: 107.8
- N5-S4-O7: 109.4
- O6-S4-O7: 120.0
- C2-C8-C9: 120.7
- C2-C8-N23: 116.9
- C9-C8-N23: 122.3
- C8-C9-C10: 118.0

**C[C@H](CS(N)(=O)=O)c1nc(O)n[nH]1**

bond: length (Å)
- C1-C2: 1.525
- C2-C3: 1.532
- C3-S4: 1.780
- S4-N5: 1.635
- S4=O6: 1.434
- S4=O7: 1.426
- C2-C8: 1.494
- C8:N9: 1.325
- N9:C10: 1.355
- C10-O11: 1.336
- C10:N12: 1.317
- N12:N13: 1.364
- N13:C8: 1.338

angle: value (degrees)
- C1-C2-C3: 109.7
- C1-C2-C8: 111.0
- C3-C2-C8: 111.0
- C2-C3-S4: 114.4
- C3-S4-N5: 104.0
- C3-S4-O6: 107.0
- C3-S4-O7: 107.3
- N5-S4-O6: 108.8
- N5-S4-O7: 107.0
- O6-S4-O7: 121.5
- C2-C8-N9: 126.7
- C2-C8-N13: 123.5
- N9-C8-N13: 109.6
- C8-N9-C10: 102.4

**C[C@H](CS(N)(=O)=O)c1nnoc1OC(=O)[C@H]1CNCN1**

bond: length (Å)
- C1-C2: 1.529
- C2-C3: 1.532
- C3-S4: 1.776
- S4-N5: 1.632
- S4=O6: 1.429
- S4=O7: 1.436
- C2-C8: 1.496
- C8:N9: 1.377
- N9:N10: 1.255
- N10:O11: 1.438
- O11:C12: 1.324
- C12-O13: 1.343
- O13-C14: 1.385
- C14=O15: 1.192
- C14-C16: 1.507
- C16-C17: 1.557
- C17-N18: 1.457
- N18-C19: 1.443
- C19-N20: 1.482
- C12:C8: 1.359
- N20-C16: 1.467

angle: value (degrees)
- C1-C2-C3: 109.2
- C1-C2-C8: 110.1
- C3-C2-C8: 113.1
- C2-C3-S4: 115.7
- C3-S4-N5: 105.4
- C3-S4-O6: 106.4
- C3-S4-O7: 107.3
- N5-S4-O6: 109.0
- N5-S4-O7: 106.7
- O6-S4-O7: 121.0
- C2-C8-N9: 122.3
- C2-C8-C12: 133.0
- N9-C8-C12: 104.6
- C8-N9-N10: 111.9

**C[C@H](CS(N)(=O)=O)c1nnoc1OC(=O)[C@@H]1CNCN1**

bond: length (Å)
- C1-C2: 1.528
- C2-C3: 1.529
- C3-S4: 1.777
- S4-N5: 1.644
- S4=O6: 1.427
- S4=O7: 1.433
- C2-C8: 1.494
- C8:N9: 1.377
- N9:N10: 1.255
- N10:O11: 1.434
- O11:C12: 1.326
- C12-O13: 1.346
- O13-C14: 1.386
- C14=O15: 1.192
- C14-C16: 1.509
- C16-C17: 1.533
- C17-N18: 1.458
- N18-C19: 1.463
- C19-N20: 1.464
- C12:C8: 1.358
- N20-C16: 1.461

angle: value (degrees)
- C1-C2-C3: 109.6
- C1-C2-C8: 110.6
- C3-C2-C8: 112.3
- C2-C3-S4: 114.6
- C3-S4-N5: 104.4
- C3-S4-O6: 107.0
- C3-S4-O7: 107.7
- N5-S4-O6: 107.9
- N5-S4-O7: 107.0
- O6-S4-O7: 121.5
- C2-C8-N9: 122.2
- C2-C8-C12: 132.9
- N9-C8-C12: 104.8
- C8-N9-N10: 111.7